Conformers (calculated, gas phase, atoms numbered as in the SMILES, hydrogens last, machine-learned potential, ±0.4 kJ/mol)

CC(C)[C@H]1C[C@@H]1/C=C\S(C)(=O)=O

conformer	shape	ΔE (kJ/mol)
1	C1-C2-C4-C5 -149°; C5-C6-C7-C8 154°; C7-C8-S9-C10 -81°	0.00
2	C1-C2-C4-C5 -149°; C5-C6-C7-C8 152°; C7-C8-S9-C10 101°	1.77
3	C1-C2-C4-C5 -28°; C5-C6-C7-C8 153°; C7-C8-S9-C10 -84°	5.03
4	C1-C2-C4-C5 -24°; C5-C6-C7-C8 152°; C7-C8-S9-C10 92°	6.60
5	C1-C2-C4-C5 87°; C5-C6-C7-C8 158°; C7-C8-S9-C10 73°	8.09

C=C[C@H]1C[C@H](F)CCC1=O

conformer	shape	ΔE (kJ/mol)
1	C1-C2-C3-C4 109°	0.00
2	C1-C2-C3-C4 6°	1.44
3	C1-C2-C3-C4 4°	7.39
4	C1-C2-C3-C4 125°	8.89
5	C1-C2-C3-C4 7°	15.41